Conformers (calculated, isolated molecules, atoms numbered as in the SMILES, hydrogens last, machine-learned potential, ±0.1 kcal/mol)

**C#CCC[C@@](N)(C#N)[Si](C)(C)C**

{"conformer": "1", "shape": "C2-C3-C4-C5 68°; C3-C4-C5-N6 -75°; C4-C5-N6-H18 56°; C4-C5-Si9-C10 173°", "energy_above_the_lowest_kcal_per_mol": 0.00}
{"conformer": "2", "shape": "C2-C3-C4-C5 -178°; C3-C4-C5-N6 -63°; C4-C5-N6-H18 66°; C4-C5-Si9-C10 174°", "energy_above_the_lowest_kcal_per_mol": 0.05}
{"conformer": "3", "shape": "C2-C3-C4-C5 175°; C3-C4-C5-N6 -180°; C4-C5-N6-H18 174°; C4-C5-Si9-C10 -82°", "energy_above_the_lowest_kcal_per_mol": 0.74}
{"conformer": "4", "shape": "C2-C3-C4-C5 178°; C3-C4-C5-N6 -62°; C4-C5-N6-H18 64°; C4-C5-Si9-C10 69°", "energy_above_the_lowest_kcal_per_mol": 1.44}
{"conformer": "5", "shape": "C2-C3-C4-C5 74°; C3-C4-C5-N6 -62°; C4-C5-N6-H18 -56°; C4-C5-Si9-C10 71°", "energy_above_the_lowest_kcal_per_mol": 1.45}

**NN[C@@H]1C[C@@H](S(N)(=O)=O)C[C@@]2(C(F)F)CCOCC[C@H]12**

{"conformer": "1", "shape": "H21-N1-N2-C3 87°; N1-N2-C3-C4 -71°; C4-C5-S6-N7 -175°; C5-S6-N7-H28 -119°; C10-C11-C12-F13 52°; N2 on C3 axial; S6 on C5 equatorial; C12 on C11 axial; C15 on C11 equatorial; C19 on C20 equatorial", "energy_above_the_lowest_kcal_per_mol": 0.00}
{"conformer": "2", "shape": "H21-N1-N2-C3 -87°; N1-N2-C3-C4 -70°; C4-C5-S6-N7 -175°; C5-S6-N7-H28 -119°; C10-C11-C12-F13 53°; N2 on C3 axial; S6 on C5 equatorial; C12 on C11 axial; C15 on C11 equatorial; C19 on C20 equatorial", "energy_above_the_lowest_kcal_per_mol": 0.80}
{"conformer": "3", "shape": "H21-N1-N2-C3 -150°; N1-N2-C3-C4 -64°; C4-C5-S6-N7 61°; C5-S6-N7-H28 -113°; C10-C11-C12-F13 -53°; N2 on C3 axial; S6 on C5 equatorial; C12 on C11 axial; C15 on C11 equatorial; C19 on C20 equatorial", "energy_above_the_lowest_kcal_per_mol": 1.35}
{"conformer": "4", "shape": "H21-N1-N2-C3 35°; N1-N2-C3-C4 -66°; C4-C5-S6-N7 -64°; C5-S6-N7-H28 122°; C10-C11-C12-F13 -52°; N2 on C3 axial; S6 on C5 equatorial; C12 on C11 axial; C15 on C11 equatorial; C19 on C20 equatorial", "energy_above_the_lowest_kcal_per_mol": 1.94}
{"conformer": "5", "shape": "H21-N1-N2-C3 37°; N1-N2-C3-C4 -66°; C4-C5-S6-N7 62°; C5-S6-N7-H28 -116°; C10-C11-C12-F13 -52°; N2 on C3 axial; S6 on C5 equatorial; C12 on C11 axial; C15 on C11 equatorial; C19 on C20 equatorial", "energy_above_the_lowest_kcal_per_mol": 2.23}

**NN[C@@H]1C[C@@H](S(N)(=O)=O)C[C@]2(C(F)F)CCOCC[C@@H]12**

{"conformer": "1", "shape": "H21-N1-N2-C3 151°; N1-N2-C3-C4 60°; C4-C5-S6-N7 -173°; C5-S6-N7-H28 -117°; C10-C11-C12-F13 66°", "energy_above_the_lowest_kcal_per_mol": 0.00}
{"conformer": "2", "shape": "H21-N1-N2-C3 -32°; N1-N2-C3-C4 -62°; C4-C5-S6-N7 -57°; C5-S6-N7-H28 118°; C10-C11-C12-F13 67°", "energy_above_the_lowest_kcal_per_mol": 1.29}
{"conformer": "3", "shape": "H21-N1-N2-C3 -83°; N1-N2-C3-C4 -66°; C4-C5-S6-N7 -179°; C5-S6-N7-H28 -116°; C10-C11-C12-F13 60°", "energy_above_the_lowest_kcal_per_mol": 1.74}
{"conformer": "4", "shape": "H21-N1-N2-C3 35°; N1-N2-C3-C4 67°; C4-C5-S6-N7 59°; C5-S6-N7-H28 -113°; C10-C11-C12-F13 -59°", "energy_above_the_lowest_kcal_per_mol": 2.95}
{"conformer": "5", "shape": "H21-N1-N2-C3 -91°; N1-N2-C3-C4 72°; C4-C5-S6-N7 -174°; C5-S6-N7-H28 118°; C10-C11-C12-F13 -56°", "energy_above_the_lowest_kcal_per_mol": 3.00}

**COc1cc(NOC(=O)O)c2c(c1)nc(NN)n2[Si](C)(C)CC=O**

{"conformer": "1", "shape": "C1-O2-C3-C4 -178°; C4-C5-N6-O7 -64°; C5-N6-O7-C8 109°; N6-O7-C8-O9 -1°; O7-C8-O10-H30 -180°; hydrogen bond N6-H···O9 2.02 Å; hydrogen bond N16-H···O24 1.91 Å", "energy_above_the_lowest_kcal_per_mol": 0.00}
{"conformer": "2", "shape": "C1-O2-C3-C4 0°; C4-C5-N6-O7 88°; C5-N6-O7-C8 -97°; N6-O7-C8-O9 -3°; O7-C8-O10-H30 178°; hydrogen bond N6-H···O9 2.08 Å", "energy_above_the_lowest_kcal_per_mol": 2.01}
{"conformer": "3", "shape": "C1-O2-C3-C4 180°; C4-C5-N6-O7 49°; C5-N6-O7-C8 105°; N6-O7-C8-O9 2°; O7-C8-O10-H30 -178°; hydrogen bond N6-H···O9 2.01 Å; hydrogen bond N17-H···O24 2.18 Å", "energy_above_the_lowest_kcal_per_mol": 3.17}
{"conformer": "4", "shape": "C1-O2-C3-C4 -177°; C4-C5-N6-O7 149°; C5-N6-O7-C8 -111°; N6-O7-C8-O9 177°; O7-C8-O10-H30 -1°", "energy_above_the_lowest_kcal_per_mol": 3.53}
{"conformer": "5", "shape": "C1-O2-C3-C4 1°; C4-C5-N6-O7 -72°; C5-N6-O7-C8 102°; N6-O7-C8-O9 2°; O7-C8-O10-H30 2°; hydrogen bond N6-H···O9 2.05 Å", "energy_above_the_lowest_kcal_per_mol": 5.34}

**CC(=O)NCNc1cn(C=O)c(C(F)F)c1/C=C/C#N**

{"conformer": "1", "shape": "C1-C2-N4-C5 -176°; C2-N4-C5-N6 62°; N4-C5-N6-C7 65°; C5-N6-C7-C8 14°; C8-N9-C10-O11 0°", "energy_above_the_lowest_kcal_per_mol": 0.00}
{"conformer": "2", "shape": "C1-C2-N4-C5 -175°; C2-N4-C5-N6 62°; N4-C5-N6-C7 65°; C5-N6-C7-C8 11°; C8-N9-C10-O11 0°", "energy_above_the_lowest_kcal_per_mol": 0.03}
{"conformer": "3", "shape": "C1-C2-N4-C5 179°; C2-N4-C5-N6 -65°; N4-C5-N6-C7 -176°; C5-N6-C7-C8 8°; C8-N9-C10-O11 1°; hydrogen bond N6-H···O3 2.29 Å", "energy_above_the_lowest_kcal_per_mol": 1.35}
{"conformer": "4", "shape": "C1-C2-N4-C5 -175°; C2-N4-C5-N6 63°; N4-C5-N6-C7 65°; C5-N6-C7-C8 16°; C8-N9-C10-O11 2°", "energy_above_the_lowest_kcal_per_mol": 2.29}
{"conformer": "5", "shape": "C1-C2-N4-C5 -179°; C2-N4-C5-N6 64°; N4-C5-N6-C7 65°; C5-N6-C7-C8 14°; C8-N9-C10-O11 -1°", "energy_above_the_lowest_kcal_per_mol": 2.38}

**CC(=O)NCNc1cn(C=O)c(C(F)F)c1/C=C\C#N**

{"conformer": "1", "shape": "C1-C2-N4-C5 174°; C2-N4-C5-N6 -109°; N4-C5-N6-C7 56°; C5-N6-C7-C8 30°; C8-N9-C10-O11 178°; hydrogen bond N4-H···N20 2.29 Å", "energy_above_the_lowest_kcal_per_mol": 0.00}
{"conformer": "2", "shape": "C1-C2-N4-C5 175°; C2-N4-C5-N6 -112°; N4-C5-N6-C7 57°; C5-N6-C7-C8 32°; C8-N9-C10-O11 0°", "energy_above_the_lowest_kcal_per_mol": 1.78}
{"conformer": "3", "shape": "C1-C2-N4-C5 -175°; C2-N4-C5-N6 111°; N4-C5-N6-C7 -57°; C5-N6-C7-C8 -32°; C8-N9-C10-O11 -1°", "energy_above_the_lowest_kcal_per_mol": 1.80}
{"conformer": "4", "shape": "C1-C2-N4-C5 -180°; C2-N4-C5-N6 66°; N4-C5-N6-C7 70°; C5-N6-C7-C8 31°; C8-N9-C10-O11 0°", "energy_above_the_lowest_kcal_per_mol": 2.47}
{"conformer": "5", "shape": "C1-C2-N4-C5 -178°; C2-N4-C5-N6 63°; N4-C5-N6-C7 64°; C5-N6-C7-C8 18°; C8-N9-C10-O11 0°", "energy_above_the_lowest_kcal_per_mol": 4.34}